## Computed isomers (gas phase, 298.15 K)

### C9H15ClF2N2O3 (±0.3 kcal/mol)

isomer: relative enthalpy (kcal/mol)
CC(C)(Cl)[C@H]1C[C@H](F)O[C@@](NN)(C(=O)O)[C@H]1F: 0.0
CC(C)(Cl)[C@H]1C[C@@H](F)O[C@@](NN)(C(=O)O)[C@H]1F: 0.1
CC(C)(Cl)[C@H]1C[C@H](F)O[C@@](NN)(C(=O)O)[C@@H]1F: 2.2

### C5H7NO4S (±0.2 kcal/mol)

CS(=O)(=O)/C=C/C=C/[N+](=O)[O-]: 0.0
CS(=O)(=O)/C=C\C=C/[N+](=O)[O-]: 4.2
CS(=O)(=O)/C=C/C=C\[N+](=O)[O-]: 3.0
CS(=O)(=O)/C=C\C=C\[N+](=O)[O-]: 2.6

### C12H21N3O7S (±0.3 kcal/mol)

CC(=O)N[C@H]1C[C@H](S(=O)(=O)N[C@@H]2NCC[C@@H]2C(=O)O)OC[C@H]1O: 0.8
CC(=O)N[C@H]1C[C@@H](S(=O)(=O)N[C@H]2NCC[C@@H]2C(=O)O)OC[C@@H]1O: 5.0
CC(=O)N[C@H]1C[C@H](S(=O)(=O)N[C@H]2NCC[C@H]2C(=O)O)OC[C@H]1O: 4.7
CC(=O)N[C@H]1C[C@@H](S(=O)(=O)N[C@H]2NCC[C@H]2C(=O)O)OC[C@@H]1O: 0.0

### C7H12BN5O6S2 (±0.3 kcal/mol)

NS(=O)(=O)[C@H]1C[C@H](B(O)O)S[C@@H](C(=O)Nc2nnno2)C1: 1.7
NS(=O)(=O)[C@@H]1C[C@H](B(O)O)S[C@H](C(=O)Nc2nnno2)C1: 2.4
NS(=O)(=O)[C@H]1C[C@@H](B(O)O)S[C@H](C(=O)Nc2nnno2)C1: 1.1
NS(=O)(=O)[C@H]1C[C@H](B(O)O)S[C@H](C(=O)Nc2nnno2)C1: 0.0

### C17H27NO3 (±0.3 kcal/mol)

O=C(C[C@H]1CC[C@H]2COC[C@@H]2[C@@H]1/C=N/O)C1CCCCC1: 1.5
O=C(C[C@H]1CC[C@H]2COC[C@H]2[C@@H]1/C=N/O)C1CCCCC1: 0.5
O=C(C[C@H]1CC[C@H]2COC[C@H]2[C@H]1/C=N/O)C1CCCCC1: 1.2
O=C(C[C@H]1CC[C@H]2COC[C@@H]2[C@H]1/C=N\O)C1CCCCC1: 0.0

### C7H12O4S (±0.5 kcal/mol)

CS(=O)(=O)CC(=O)/C=C/CCO: 30.8
COC(=O)[C@H](CSC)OC(C)=O: 0.0
CC[C@H]1C[C@H](S(C)(=O)=O)OC1=O: 6.1
CC(=O)CCC(=O)CS(C)(=O)=O: 13.1
COCCSC(=O)CC(=O)OC: 17.5
CC(=O)C[C@H](O)C(=O)C[S@@](C)=O: 25.2
COCCOC(=O)/C=C/[S@](C)=O: 50.3
CC(=O)[C@H]1CO[C@H](S(C)(=O)=O)C1: 22.6
C[S@](=O)C[C@H](CC=O)CC(=O)O: 15.9
CC#CCOCOCS(C)(=O)=O: 74.9
CS(=O)(=O)[C@H](CC1CC1)C(=O)O: 22.1
CC(=O)O[C@H](C[S@](C)=O)[C@@H]1CO1: 47.1

### C17H31NO (±0.3 kcal/mol)

CC(C)(CC[C@H]1CC[C@@H]2CCN[C@H]21)[C@H]1CCCCO1: 9.8
CC(C)(CC[C@H]1CC[C@H]2CCN[C@H]21)[C@@H]1CCCCO1: 0.0
CC(C)(CC[C@H]1CC[C@H]2CCN[C@@H]21)[C@@H]1CCCCO1: 9.5

### C16H23N3O3 (±0.9 kcal/mol)

C=CCOC(=O)c1cc(OCC)ncc1CC1CNCNC1: 0.0
COC(=O)c1nc2c(nc1CN[C@H]1CCCCOC1)[C@@H](C)C2: 21.5
C#C[C@](C)(O)C[C@@]1([C@@](C)(OCO)c2cnccn2)CCCN1: 39.4